# Conformers of OC[C@@]1(/C=C/c2ncco2)C[C@H]2CCO[C@@H](OC(F)(F)F)[C@@H]2C1 (computed, isolated molecules, atoms numbered as in the SMILES, hydrogens last, machine-learned potential, ±0.4 kJ/mol)

conformer: shape | ΔE (kJ/mol)
1: H24-O1-C2-C3 -176°; O1-C2-C3-C4 -179°; C2-C3-C4-C5 -109°; C4-C5-C6-N7 2°; O15-C16-O17-C18 -70°; C11 on C12 equatorial; O17 on C16 equatorial; C23 on C22 equatorial | 0.00
2: H24-O1-C2-C3 -176°; O1-C2-C3-C4 173°; C2-C3-C4-C5 121°; C4-C5-C6-N7 -2°; O15-C16-O17-C18 -68°; C11 on C12 equatorial; O17 on C16 equatorial; C23 on C22 equatorial | 0.16
3: H24-O1-C2-C3 74°; O1-C2-C3-C4 53°; C2-C3-C4-C5 133°; C4-C5-C6-N7 180°; O15-C16-O17-C18 -73°; C11 on C12 equatorial; O17 on C16 equatorial; C23 on C22 equatorial | 1.64
4: H24-O1-C2-C3 -58°; O1-C2-C3-C4 62°; C2-C3-C4-C5 -103°; C4-C5-C6-N7 -3°; O15-C16-O17-C18 -86° | 2.05
5: H24-O1-C2-C3 59°; O1-C2-C3-C4 -69°; C2-C3-C4-C5 100°; C4-C5-C6-N7 -180°; O15-C16-O17-C18 -76° | 3.20